Calculated electron affinities of radicals (gas phase, 298.15 K, machine-learned potential, ±1.9 kJ/mol)

| radical | anion | electron affinity (kJ/mol) |
| --- | --- | --- |
| NC(=O)[CH]S(N)(=O)=O | NC(=O)[CH-]S(N)(=O)=O | 286 |
| O=C(O)[CH]C(=O)OCF | O=C(O)[CH-]C(=O)OCF | 332 |
| [NH]S(=O)(=O)CC(N)=O | [NH-]S(=O)(=O)CC(N)=O | 366 |
| [NH]C(=O)CS(N)(=O)=O | [NH-]C(=O)CS(N)(=O)=O | 373 |
| [O]C(=O)CC(=O)OCF | O=C([O-])CC(=O)OCF | 388 |